Calculated positions (Å) and forces (meV/Å, ±9), a distorted molecule. Atoms in the order of the SMILES, hydrogens last

# C#CCC(=O)C=[N+]=[N-]

Energy above the relaxed shape: 2500 meV

atom x y z Fx Fy Fz
C1 1.428 -1.914 0.436 3697 -8104 -2765
C2 0.997 -0.935 0.776 -6133 10624 3854
C3 0.153 0.307 1.162 2735 -1676 -9972
C4 -1.042 0.595 0.135 -4512 -2800 11254
O5 -2.243 0.536 0.639 3148 731 -936
C6 -0.957 0.723 -1.123 3139 662 -8489
N7 0.233 0.559 -1.715 1929 354 521
N8 1.308 0.468 -2.056 -929 -172 -122
H9 1.779 -2.843 0.157 601 -1068 -383
H10 -0.104 0.355 2.058 -2900 -247 7595
H11 0.795 1.121 1.019 1262 1432 -187
H12 -1.598 0.976 -1.898 -2038 264 -369